# Conformers, computed (isolated molecules, atoms numbered as in the SMILES, hydrogens last, ±0.4 kJ/mol)

## CC#CC1=C[C@@H]1N

conformer	shape	energy above the lowest (kJ/mol)
1	C5-C6-N7-H13 -36°	0.0
2	C5-C6-N7-H13 -23°	2.7
3	C5-C6-N7-H13 93°	2.8
4	C5-C6-N7-H13 93°	3.9

## CC#CC1=C[C@@H]1P(C)C

conformer	shape	energy above the lowest (kJ/mol)
1	C5-C6-P7-C8 106°	0.0
2	C5-C6-P7-C8 101°	0.1
3	C5-C6-P7-C8 -140°	0.1
4	C5-C6-P7-C8 -30°	2.2
5	C5-C6-P7-C8 -29°	2.2

## CC#CC1=C[C@@H]1[SiH3]

conformer	shape	energy above the lowest (kJ/mol)
1	differs in other angles	0.0
2	differs in other angles	0.0

## CC#C[C@@H]1C=C1[C@@H]1CO1

conformer	shape	energy above the lowest (kJ/mol)
1	C5-C6-C7-C8 -144°	0.0
2	C5-C6-C7-C8 -144°	0.0
3	C5-C6-C7-C8 70°	5.9

## CC#C[C@@H]1C=C1[C@H]1CO1

conformer	shape	energy above the lowest (kJ/mol)
1	C5-C6-C7-C8 -67°	0.0
2	C5-C6-C7-C8 28°	5.5

## CC#C[C@@H]1C=C1CF

conformer	shape	energy above the lowest (kJ/mol)
1	C5-C6-C7-F8 3°	0.0
2	C5-C6-C7-F8 138°	2.4
3	C5-C6-C7-F8 -135°	6.7